**Conformers, computed (isolated molecules, atoms numbered as in the SMILES, hydrogens last, ±0.4 kJ/mol)**

O=P(O)(O)OCCCCc1ccccc1:

conformer,shape,ΔE (kJ/mol)
1,O1-P2-O3-H16 22°; O1-P2-O4-H17 15°; O1-P2-O5-C6 -66°; P2-O5-C6-C7 87°; O5-C6-C7-C8 -173°,0.0
2,O1-P2-O3-H16 16°; O1-P2-O4-H17 62°; O1-P2-O5-C6 36°; P2-O5-C6-C7 -86°; O5-C6-C7-C8 -74°,0.1
3,O1-P2-O3-H16 -31°; O1-P2-O4-H17 -45°; O1-P2-O5-C6 178°; P2-O5-C6-C7 -172°; O5-C6-C7-C8 79°,0.7
4,O1-P2-O3-H16 -26°; O1-P2-O4-H17 -19°; O1-P2-O5-C6 -55°; P2-O5-C6-C7 -170°; O5-C6-C7-C8 55°,4.4
5,O1-P2-O3-H16 -27°; O1-P2-O4-H17 -21°; O1-P2-O5-C6 -55°; P2-O5-C6-C7 -173°; O5-C6-C7-C8 56°,4.4

O=C(O)c1cc(CO)no1:

conformer,shape,ΔE (kJ/mol)
1,O1-C2-O3-H11 0°; O1-C2-C4-C5 -179°; C5-C6-C7-O8 57°; C6-C7-O8-H15 66°,0.0
2,O1-C2-O3-H11 0°; O1-C2-C4-C5 0°; C5-C6-C7-O8 121°; C6-C7-O8-H15 54°,3.3
3,O1-C2-O3-H11 0°; O1-C2-C4-C5 0°; C5-C6-C7-O8 0°; C6-C7-O8-H15 -180°,3.6
4,O1-C2-O3-H11 0°; O1-C2-C4-C5 -179°; C5-C6-C7-O8 0°; C6-C7-O8-H15 -179°,4.7
5,O1-C2-O3-H11 -180°; O1-C2-C4-C5 0°; C5-C6-C7-O8 -1°; C6-C7-O8-H15 180°,10.1